Effects of one substituent (computed, isolated molecules, 298.15 K, ±3 kJ/mol)

**Bond dissociation enthalpy**

substituent	molecule	product	bond dissociation enthalpy (kJ/mol)
vinyl	C=CCOC(=O)c1cccc(O)c1	C=CCOC(=O)c1[c]c(O)ccc1 + [H]	479
amino	NCOC(=O)c1cccc(O)c1	NCOC(=O)c1[c]c(O)ccc1 + [H]	480
mercapto	O=C(OCS)c1cccc(O)c1	O=C(OCS)c1[c]c(O)ccc1 + [H]	480
acetoxy	CC(=O)OCOC(=O)c1cccc(O)c1	CC(=O)OCOC(=O)c1[c]c(O)ccc1 + [H]	480
trifluoromethyl	O=C(OCC(F)(F)F)c1cccc(O)c1	O=C(OCC(F)(F)F)c1[c]c(O)ccc1 + [H]	480
methylsulfonyl	CS(=O)(=O)COC(=O)c1cccc(O)c1	CS(=O)(=O)COC(=O)c1[c]c(O)ccc1 + [H]	480
methylthio	CSCOC(=O)c1cccc(O)c1	CSCOC(=O)c1[c]c(O)ccc1 + [H]	482
acetamido	CC(=O)NCOC(=O)c1cccc(O)c1	CC(=O)NCOC(=O)c1[c]c(O)ccc1 + [H]	483

substituent	molecule	product	bond dissociation enthalpy (kJ/mol)
H	BrCCC1CC1	BrC[CH]C1CC1 + [H]	391
methyl	CC(Br)CC1CC1	CC(Br)[CH]C1CC1 + [H]	392
cyano	N#CC(Br)CC1CC1	N#CC(Br)[CH]C1CC1 + [H]	395
ethyl	CCC(Br)CC1CC1	CCC(Br)[CH]C1CC1 + [H]	396
4-chlorophenyl	Clc1ccc(C(Br)CC2CC2)cc1	Clc1ccc(C(Br)[CH]C2CC2)cc1 + [H]	398
2-hydroxyethyl	OCCC(Br)CC1CC1	OCCC(Br)[CH]C1CC1 + [H]	399

**Deprotonation enthalpy**

substituent	molecule	product	deprotonation enthalpy (kJ/mol)
mercapto	O=C(CS)Nc1cccc(Cc2ccccc2)c1	O=C([CH-]S)Nc1cccc(Cc2ccccc2)c1	1477
bromo	O=C(CBr)Nc1cccc(Cc2ccccc2)c1	O=C([CH-]Br)Nc1cccc(Cc2ccccc2)c1	1491
chloro	O=C(CCl)Nc1cccc(Cc2ccccc2)c1	O=C([CH-]Cl)Nc1cccc(Cc2ccccc2)c1	1495
hydroxy	O=C(CO)Nc1cccc(Cc2ccccc2)c1	O=C([CH-]O)Nc1cccc(Cc2ccccc2)c1	1526
H	CC(=O)Nc1cccc(Cc2ccccc2)c1	[CH2-]C(=O)Nc1cccc(Cc2ccccc2)c1	1530
fluoro	O=C(CF)Nc1cccc(Cc2ccccc2)c1	O=C([CH-]F)Nc1cccc(Cc2ccccc2)c1	1530
methyl	CCC(=O)Nc1cccc(Cc2ccccc2)c1	C[CH-]C(=O)Nc1cccc(Cc2ccccc2)c1	1530
amino	NCC(=O)Nc1cccc(Cc2ccccc2)c1	N[CH-]C(=O)Nc1cccc(Cc2ccccc2)c1	1538